Computed bond dissociation enthalpies of C=CB(O)O (isolated molecules, 298.15 K, machine-learned potential, ±0.4 kcal/mol)

| bond | radicals formed | bond dissociation enthalpy (kcal/mol) |
| --- | --- | --- |
| C-B | [CH]=C + O[B]O | 114.7 |
| B-O | C=C[B]O + [OH] | 147.9 |
| C-H | [CH]=CB(O)O + [H] | 108.0 |
| C-H | C=[C]B(O)O + [H] | 102.9 |
| O-H | C=CB([O])O + [H] | 114.9 |